## Proton affinities (computed, gas phase, 298.15 K, ±0.6 kcal/mol)

### O=C(O)c1cc([N+](=O)[O-])no1

ion formed	atom	proton affinity (kcal/mol)
O=C(O)c1cc([N+](=O)[O-])[nH+]o1	N	183.4
O=[N+]([O-])c1cc(C(O)=[OH+])on1	O	176.6
O=C([OH2+])c1cc([N+](=O)[O-])no1	O	155.5

### CP(C)C=CC(=O)OCB(O)O

ion formed	atom	proton affinity (kcal/mol)
C[PH+](C)C=CC(=O)OCB(O)O	P	223.6
CP(C)C=CC(=[OH+])OCB(O)O	O	209.7

### CC(=O)Oc1ncsn1

ion formed	atom	proton affinity (kcal/mol)
CC(=O)Oc1nsc[nH+]1	N	210.1
CC(=O)Oc1ncs[nH+]1	N	207.9
CC(=[OH+])Oc1ncsn1	O	201.8

### COc1ccc(-c2ccc(C#N)cc2)cc1

ion formed	atom	proton affinity (kcal/mol)
COc1ccc(-c2ccc(C#[NH+])cc2)cc1	N	200.4
C[OH+]c1ccc(-c2ccc(C#N)cc2)cc1	O	183.9

### COCNC(=O)c1cccc(S(C)(=O)=O)c1

ion formed	atom	proton affinity (kcal/mol)
COCNC(=[OH+])c1cccc(S(C)(=O)=O)c1	O	213.4
COCNC(=O)c1cccc(S(C)(=O)=[OH+])c1	O	200.8

### N#Cc1ccc2cccc(C3CC3)c2c1

ion formed	atom	proton affinity (kcal/mol)
[NH+]#Cc1ccc2cccc(C3CC3)c2c1	N	199.6

### Cc1ccc(O)nn1

ion formed	atom	proton affinity (kcal/mol)
Cc1ccc(O)n[nH+]1	N	223.4
Cc1ccc(O)[nH+]n1	N	219.5
Cc1ccc([OH2+])nn1	O	170.4

### CC(CC(=O)O)Cc1ccccc1

ion formed	atom	proton affinity (kcal/mol)
CC(CC(O)=[OH+])Cc1ccccc1	O	203.9

### COC(=O)c1cccc(NCC2CC2)c1

ion formed	atom	proton affinity (kcal/mol)
COC(=O)c1cccc([NH2+]CC2CC2)c1	N	221.7
COC(=[OH+])c1cccc(NCC2CC2)c1	O	209.0
C[OH+]C(=O)c1cccc(NCC2CC2)c1	O	188.7

### CC1CCC(C(C)CC(=O)O)C1

ion formed	atom	proton affinity (kcal/mol)
CC1CCC(C(C)CC(O)=[OH+])C1	O	195.7

### CP(C)C12CCC1COC(N)C2

ion formed	atom	proton affinity (kcal/mol)
C[PH+](C)C12CCC1COC(N)C2	P	232.9
CP(C)C12CCC1COC([NH3+])C2	N	226.8

### C#Cc1cccc(C(=O)NCOC)c1

ion formed	atom	proton affinity (kcal/mol)
C#Cc1cccc(C(=[OH+])NCOC)c1	O	213.5